**Calculated heats of reaction (isolated molecules, 298.15 K, from a machine-learned potential, ±0.7 kcal/mol)**

reaction	type	heat of reaction (kcal/mol)	Gibbs energy of reaction (kcal/mol)
CS(=O)(=O)CNC(=O)OC[N+](=O)[O-] + ClCl -> CS(=O)(=O)C(Cl)NC(=O)OC[N+](=O)[O-] + Cl	chlorination of a saturated carbon	-23.6	-23.0
CS(=O)(=O)CNC(=O)OC[N+](=O)[O-] + O -> CS(=O)(=O)CNC(=O)O + O=[N+]([O-])CO	hydrolysis of the C(=O)-O bond	0.9	-1.6
CS(=O)(=O)CNC(=O)OC[N+](=O)[O-] + ClCl -> CS(=O)(=O)CNC(=O)OC(Cl)[N+](=O)[O-] + Cl	chlorination of a saturated carbon	-22.4	-21.6
CS(=O)(=O)CNC(=O)OC[N+](=O)[O-] + O -> CS(=O)(=O)CN + O=C(O)OC[N+](=O)[O-]	hydrolysis of the C(=O)-N bond	9.7	7.5
CS(=O)(=O)CNC(=O)OC[N+](=O)[O-] + 3 [H][H] -> CS(=O)(=O)CNC(=O)OCN + 2 O	reduction of the nitro group with hydrogen	-111.3	-108.4
CC(C)c1ccc(C2CC2)o1 + ClCl -> CC(C)(Cl)c1ccc(C2CC2)o1 + Cl	chlorination of a saturated carbon	-30.8	-29.8
CC(C)c1ccc(C2CC2)o1 + ClCl -> CC(C)c1oc(C2CC2)cc1Cl + Cl	chlorination of the aromatic ring	-27.1	-26.8
CC(C)c1ccc(C2CC2)o1 + O[N+](=O)[O-] -> CC(C)c1cc([N+](=O)[O-])c(C2CC2)o1 + O	nitration of the aromatic ring with nitric acid	-30.6	-29.2
CC(C)c1ccc(C2CC2)o1 + C -> CCC + Cc1ccc(C2CC2)o1	exchange of groups with methane	4.1	2.0
CC(C)c1ccc(C2CC2)o1 + ClCl -> CC(C)c1ccc(C2CC2Cl)o1 + Cl	chlorination of a saturated carbon	-28.4	-28.0
CC(C)c1ccc(C2CC2)o1 + O[N+](=O)[O-] -> CC(C)c1oc(C2CC2)cc1[N+](=O)[O-] + O	nitration of the aromatic ring with nitric acid	-29.1	-27.8
CC(C)c1ccc(C2CC2)o1 + ClCl -> CC(C)c1cc(Cl)c(C2CC2)o1 + Cl	chlorination of the aromatic ring	-26.6	-26.2
CC(C)c1ccc(C2CC2)o1 + [H][H] -> CCCc1ccc(C(C)C)o1	opening of the three-membered ring with hydrogen	-36.3	-28.6
CC(=O)NC=CC=[N+]=[N-] + O -> CC(=O)NCC(O)C=[N+]=[N-]	addition of water to the C=C bond	-5.5	7.0
CC(=O)NC=CC=[N+]=[N-] + Cl -> CC(=O)NCC(Cl)C=[N+]=[N-]	addition of hydrogen chloride to the C=C bond	-9.7	1.4
CC(=O)NC=CC=[N+]=[N-] + O -> CC(=O)O + [N-]=[N+]=CC=CN	hydrolysis of the C(=O)-N bond	3.4	2.4
CC(=O)NC=CC=[N+]=[N-] + O -> CC(=O)NC=CCO + N#N	exchange of diazo nitrogen for water	-54.8	-53.4
CC(=O)NC=CC=[N+]=[N-] + Br -> CC(=O)NC(Br)CC=[N+]=[N-]	addition of hydrogen bromide to the C=C bond	-10.5	1.4
CC(=O)NC=CC=[N+]=[N-] + C -> C=[N+]=[N-] + CC=CNC(C)=O	exchange of groups with methane	6.5	5.3
CC(=O)NC=CC=[N+]=[N-] + C=CC=C -> CC(=O)NC1CC=CCC1C=[N+]=[N-]	Diels-Alder reaction with 1,3-butadiene	-35.0	-19.4
CC(=O)NC=CC=[N+]=[N-] + C -> CC + [N-]=[N+]=CC=CNC=O	exchange of groups with methane	9.0	8.9
CC(C)(C)c1cc2ccc(C#N)cc2o1 + ClCl -> CC(C)(CCl)c1cc2ccc(C#N)cc2o1 + Cl	chlorination of a saturated carbon	-28.0	-27.1
CC(C)(C)c1cc2ccc(C#N)cc2o1 + C -> C#N + Cc1ccc2cc(C(C)(C)C)oc2c1	exchange of groups with methane	9.9	8.8
CC(C)(C)c1cc2ccc(C#N)cc2o1 + C -> CC + CC(C)c1cc2ccc(C#N)cc2o1	exchange of groups with methane	5.4	3.9
CC(C)(C)c1cc2ccc(C#N)cc2o1 + ClCl -> CC(C)(C)c1oc2cc(C#N)ccc2c1Cl + Cl	chlorination of the aromatic ring	-24.4	-23.7
CC(C)(C)c1cc2ccc(C#N)cc2o1 + ClCl -> CC(C)(C)c1cc2c(Cl)cc(C#N)cc2o1 + Cl	chlorination of the aromatic ring	-28.7	-28.2
CC(C)(C)c1cc2ccc(C#N)cc2o1 + O -> CC(C)(C)c1cc2ccc(C(N)=O)cc2o1	addition of water to the C≡N bond	-17.4	-5.9
CC(C)(C)c1cc2ccc(C#N)cc2o1 + O[N+](=O)[O-] -> CC(C)(C)c1oc2cc(C#N)ccc2c1[N+](=O)[O-] + O	nitration of the aromatic ring with nitric acid	-23.1	-21.0
CC(C)(C)c1cc2ccc(C#N)cc2o1 + O[N+](=O)[O-] -> CC(C)(C)c1cc2cc([N+](=O)[O-])c(C#N)cc2o1 + O	nitration of the aromatic ring with nitric acid	-24.1	-22.5
CCC(=NC)B(O)O + C -> CCC + CN=CB(O)O	exchange of groups with methane	4.7	3.7
CCC(=NC)B(O)O + [H][H] -> CCC(NC)B(O)O	hydrogenation of the C=N bond	-19.0	-9.5
CCC(=NC)B(O)O + ClCl -> CN=C(B(O)O)C(C)Cl + Cl	chlorination of a saturated carbon	-28.2	-27.1
CCC(=NC)B(O)O + ClCl -> CCC(=NCCl)B(O)O + Cl	chlorination of a saturated carbon	-28.5	-27.2
CCC1CCC(N(C)C)CC1CCO + C -> CCC1CCC(N(C)C)CC1C + CCO	exchange of groups with methane	2.0	-0.7
CCC1CCC(N(C)C)CC1CCO -> CCC1CCC(N(C)C)CC1CC=O + [H][H]	loss of hydrogen from the alcohol	16.4	6.8
CCC1CCC(N(C)C)CC1CCO + C -> CC + CC1CCC(N(C)C)CC1CCO	exchange of groups with methane	2.5	0.8
CCC1CCC(N(C)C)CC1CCO -> C=CC1CC(N(C)C)CCC1CC + O	loss of water	7.4	-4.2
CCC1CCC(N(C)C)CC1CCO + ClCl -> CCC1CCC(Cl)(N(C)C)CC1CCO + Cl	chlorination of a saturated carbon	-36.5	-36.2
CCC1CCC(N(C)C)CC1CCO + ClCl -> CCC1(Cl)CCC(N(C)C)CC1CCO + Cl	chlorination of a saturated carbon	-34.1	-33.3
CC(=O)Oc1ccc(N)o1 + C -> CC + Nc1ccc(OC=O)o1	exchange of groups with methane	10.3	10.3
CC(=O)Oc1ccc(N)o1 + ClCl -> Nc1ccc(OC(=O)CCl)o1 + Cl	chlorination of a saturated carbon	-22.4	-21.6
CC(=O)Oc1ccc(N)o1 + O[N+](=O)[O-] -> CC(=O)Oc1cc([N+](=O)[O-])c(N)o1 + O	nitration of the aromatic ring with nitric acid	-34.5	-32.4
CC(=O)Oc1ccc(N)o1 + ClCl -> CC(=O)Oc1oc(N)cc1Cl + Cl	chlorination of the aromatic ring	-26.1	-25.5
CC(=O)Oc1ccc(N)o1 + O -> CC(=O)O + Nc1ccc(O)o1	hydrolysis of the C(=O)-O bond	-1.8	-3.4
CC(=O)Oc1ccc(N)o1 + ClCl -> CC(=O)Oc1cc(Cl)c(N)o1 + Cl	chlorination of the aromatic ring	-27.0	-26.4
CC(=O)Oc1ccc(N)o1 + O[N+](=O)[O-] -> CC(=O)Oc1oc(N)cc1[N+](=O)[O-] + O	nitration of the aromatic ring with nitric acid	-28.0	-26.2
NCc1ccnc(Br)c1 + ClCl -> NC(Cl)c1ccnc(Br)c1 + Cl	chlorination of a saturated carbon	-33.0	-31.9
NCc1ccnc(Br)c1 + ClCl -> NCc1ccnc(Br)c1Cl + Cl	chlorination of the aromatic ring	-27.0	-26.2
NCc1ccnc(Br)c1 + Cl -> NCc1ccnc(Cl)c1 + Br	exchange of bromine for chlorine	0.6	0.6
NCc1ccnc(Br)c1 + C -> CN + Cc1ccnc(Br)c1	exchange of groups with methane	3.9	1.4
NCc1ccnc(Br)c1 + O[N+](=O)[O-] -> NCc1cc(Br)nc([N+](=O)[O-])c1 + O	nitration of the aromatic ring with nitric acid	-27.8	-26.4
NCc1ccnc(Br)c1 + ClCl -> NCc1cc(Cl)nc(Br)c1 + Cl	chlorination of the aromatic ring	-30.1	-29.6
NCc1ccnc(Br)c1 + O[N+](=O)[O-] -> NCc1ccnc(Br)c1[N+](=O)[O-] + O	nitration of the aromatic ring with nitric acid	-22.2	-20.6